# Calculated reaction enthalpies from bond strengths (isolated molecules, 298.15 K, bond dissociation enthalpies in kJ/mol, ±1.9 kJ/mol)

CCCC#CCF + hydrogen bromide (Br) → FCC#CCBr + ethane (CC)
Broken: C-C in CCCC#CCF 327.4, Br-H in hydrogen bromide (Br) 364.7
Formed: C-Br in FCC#CCBr 236.0, C-H in ethane (CC) 422.8
ΔH = 692.1 - 658.8 = 33.3 kJ/mol

[N-]=[N+]=CCBr + bromine (BrBr) → [N-]=[N+]=CBr + BrCBr
Broken: C-C in [N-]=[N+]=CCBr 363.5, Br-Br in bromine (BrBr) 192.5
Formed: C-Br in [N-]=[N+]=CBr 250.9, C-Br in BrCBr 274.0
ΔH = 556.0 - 524.9 = 31.1 kJ/mol